# Conformers of C[Si](C)(C)[C@H]1CSC[C@H]2C[C@](CCO)(C(F)F)[C@@H]2C1 (computed, isolated molecules, atoms numbered as in the SMILES, hydrogens last, from a machine-learned potential, ±0.004 eV)

conformer	shape	energy above the lowest (eV)
1	C1-Si2-C5-C6 63°; C10-C11-C12-C13 -64°; C11-C12-C13-O14 -69°; C12-C13-O14-H41 -58°; C10-C11-C15-F16 -172°	0.000
2	C1-Si2-C5-C6 -176°; C10-C11-C12-C13 -57°; C11-C12-C13-O14 -70°; C12-C13-O14-H41 -175°; C10-C11-C15-F16 -169°	0.018
3	C1-Si2-C5-C6 -74°; C10-C11-C12-C13 -80°; C11-C12-C13-O14 52°; C12-C13-O14-H41 175°; C10-C11-C15-F16 -54°	0.032
4	C1-Si2-C5-C6 152°; C10-C11-C12-C13 -57°; C11-C12-C13-O14 -70°; C12-C13-O14-H41 -175°; C10-C11-C15-F16 -49°	0.035
5	C1-Si2-C5-C6 -55°; C10-C11-C12-C13 169°; C11-C12-C13-O14 -172°; C12-C13-O14-H41 -176°; C10-C11-C15-F16 -43°	0.035